Calculated electron affinities of radicals (isolated molecules, 298.15 K, machine-learned potential, ±1.9 kJ/mol)

| radical | anion | electron affinity (kJ/mol) |
| --- | --- | --- |
| CCC1=CC[CH]S1(=O)=O | CCC1=CC[CH-]S1(=O)=O | 169.2 |
| CC(=C=O)B([O])O | CC(=C=O)B([O-])O | 332.7 |
| CP(C)CCC[O] | CP(C)CCC[O-] | 201.2 |
| [O]C(=O)CCB(O)O | O=C([O-])CCB(O)O | 392.8 |
| O=C(O)[CH]CB(O)O | O=C(O)[CH-]CB(O)O | 200.0 |
| [O]B(O)CCC(=O)O | O=C(O)CCB([O-])O | 305.6 |
| [O]CCn1cnc(O)c1 | [O-]CCn1cnc(O)c1 | 244.8 |
| [O]c1cn(CCO)cn1 | [O-]c1cn(CCO)cn1 | 179.6 |
| [C]#CC=CN | [C-]#CC=CN | 238.4 |
| C#CC=C[NH] | C#CC=C[NH-] | 163.2 |
| COC(=O)[N]C(=O)NF | COC(=O)[N-]C(=O)NF | 400.9 |
| COC(=O)NC(=O)[N]F | COC(=O)NC(=O)[N-]F | 309.0 |